**Reaction enthalpies from bond strengths (computed, gas phase, 298.15 K, bond dissociation enthalpies in kcal/mol, from a machine-learned potential, ±0.5 kcal/mol)**

NC(=O)c1cc(C(F)(F)F)on1 + methane (C) → CNC(=O)c1cc(C(F)(F)F)on1 + hydrogen ([H][H]): ΔH 17.5 kcal/mol
  broken: N-H in NC(=O)c1cc(C(F)(F)F)on1 116.8, C-H in methane (C) 104.7
  formed: N-C in CNC(=O)c1cc(C(F)(F)F)on1 99.9, H-H in hydrogen ([H][H]) 104.1

NC(=O)c1cc(S)on1 + ammonia (N) → NS + NC(=O)c1ccon1: ΔH 14.7 kcal/mol
  broken: S-C in NC(=O)c1cc(S)on1 93.7, N-H in ammonia (N) 107.2
  formed: S-N in NS 66.6, C-H in NC(=O)c1ccon1 119.6

NCc1cc(CO)no1 + hydrogen ([H][H]) → NCc1ccno1 + methanol (CO): ΔH -4.0 kcal/mol
  broken: C-C in NCc1cc(CO)no1 104.5, H-H in hydrogen ([H][H]) 104.1
  formed: C-H in NCc1ccno1 116.6, C-H in methanol (CO) 96.0